Electron affinities of radicals (calculated, gas phase, 298.15 K, ±3 kJ/mol)

radical: anion; electron affinity (kJ/mol)
CP(C)C=C[CH]C=O: CP(C)C=C[CH-]C=O; 215.6
[CH2]S(=O)(=O)C(C=O)C=CCc1ccccc1: [CH2-]S(=O)(=O)C(C=O)C=CCc1ccccc1; 273.7
CS(=O)(=O)[C](C=O)C=CCc1ccccc1: CS(=O)(=O)[C-](C=O)C=CCc1ccccc1; 295.6
[CH2]S(=O)(=O)C(C=O)C=Cc1ccc(F)cc1: [CH2-]S(=O)(=O)C(C=O)C=Cc1ccc(F)cc1; 275.7
CS(=O)(=O)[C](C=O)C=Cc1ccc(F)cc1: CS(=O)(=O)[C-](C=O)C=Cc1ccc(F)cc1; 298.3